Heats of reaction, calculated (gas phase, 298.15 K, machine-learned potential, ±3 kJ/mol):

reaction	type	reaction enthalpy (kJ/mol)	ΔG (kJ/mol)	log10 K
ethane (CC) + O=COc1ccccc1C1CC1 -> CC(=O)Oc1ccccc1C1CC1 + methane (C)	reverse of the exchange of groups with methane	-44	-42	7.3
CC(=O)Oc1ccc(Cl)cc1C1CC1 + hydrogen chloride (Cl) -> CC(=O)Oc1ccccc1C1CC1 + chlorine (ClCl)	reverse of the chlorination of the aromatic ring	122	121	-21.2